Conformers (calculated, isolated molecules, atoms numbered as in the SMILES, hydrogens last, machine-learned potential, ±0.1 kcal/mol)

CC(=O)O[C@@H]1CC(=O)N(Cc2ccccc2)C1:

conformer,shape,energy above the lowest (kcal/mol)
1,C1-C2-O4-C5 -174°; C2-O4-C5-C6 -175°; C7-N9-C10-C11 -96°; N9-C10-C11-C12 68°,0.00
2,C1-C2-O4-C5 -175°; C2-O4-C5-C6 -175°; C7-N9-C10-C11 -100°; N9-C10-C11-C12 66°,0.00
3,C1-C2-O4-C5 180°; C2-O4-C5-C6 -169°; C7-N9-C10-C11 94°; N9-C10-C11-C12 -75°,0.54
4,C1-C2-O4-C5 179°; C2-O4-C5-C6 -174°; C7-N9-C10-C11 -94°; N9-C10-C11-C12 74°,1.05
5,C1-C2-O4-C5 179°; C2-O4-C5-C6 -174°; C7-N9-C10-C11 101°; N9-C10-C11-C12 105°,1.60

N#CCC(=O)CC(=O)c1ccc(Cl)cc1:

conformer,shape,energy above the lowest (kcal/mol)
1,C2-C3-C4-O5 -155°; C3-C4-C6-C7 62°; C4-C6-C7-O8 4°; C6-C7-C9-C10 2°,0.00
2,C2-C3-C4-O5 -154°; C3-C4-C6-C7 62°; C4-C6-C7-O8 1°; C6-C7-C9-C10 -178°,0.00
3,C2-C3-C4-O5 120°; C3-C4-C6-C7 -78°; C4-C6-C7-O8 83°; C6-C7-C9-C10 15°,1.13